Geometry, computed (isolated molecules, Å, at the energy minimum)

CC[C@H]1NC(=O)[C@H]1c1ccc(Cl)cc1, C11H12ClNO:

26
CC[C@H]1NC(=O)[C@H]1c1ccc(Cl)cc1 C11H12ClNO
Cl -1.8770 4.1483 2.3580
C -0.7246 2.9723 0.2179
C 0.0505 1.9911 -0.3930
C 0.4430 0.9660 1.7413
H -0.7512 -1.6324 0.9944
C -0.3315 1.9346 2.3642
H 0.8933 -1.9260 -2.7229
C -0.6858 -1.6666 -0.0953
H -2.3205 -3.0717 -0.3173
H 2.4147 -0.2100 0.2009
C 1.5951 -0.0959 -1.8138
H -0.4850 1.9241 3.4331
H 1.3624 -2.3320 -0.0861
O 2.0575 0.6675 -2.6210
H -1.2501 -0.8125 -0.4737
C -1.2791 -2.9681 -0.6153
C 0.6366 0.9751 0.3586
H -1.2438 -3.0062 -1.7045
C 0.7646 -1.5126 -0.4919
N 0.9945 -1.3163 -1.9286
H -0.7325 -3.8298 -0.2306
H -1.1752 3.7626 -0.3639
C -0.9121 2.9322 1.5910
H 0.9008 0.1895 2.3413
H 0.2139 2.0308 -1.4613
C 1.4417 -0.1140 -0.2814

Rotational constants (GHz): 1.128, 0.321, 0.279

CN(C)[C@H]1C(=O)N[C@H]1[C@H]1CO1, C7H12N2O2:

23
CN(C)[C@H]1C(=O)N[C@H]1[C@H]1CO1 C7H12N2O2
N -0.1922 1.2062 -0.1402
H 0.9013 2.4265 1.1485
H 1.6938 -1.9985 1.9254
H -0.5397 1.7058 1.8962
H 0.9009 0.7147 1.5814
O -2.1401 -0.1135 -2.3718
N -0.8532 -1.7363 -1.2523
C 1.2932 -1.2922 -0.1218
H -1.3729 2.0728 -1.6404
C 0.2895 1.5275 1.1943
H -1.8016 0.0466 0.6220
C -0.9957 2.3122 -0.6510
C -0.1969 -1.3532 -0.0021
C -1.4712 -0.5393 -1.4680
H 3.1537 -1.2935 1.0594
H -0.7475 -2.5501 -1.8356
O 1.9247 -2.5791 -0.1051
C -0.9747 -0.0034 -0.1042
H -0.4792 -1.9846 0.8411
H 1.6805 -0.6077 -0.8661
C 2.1500 -1.6917 0.9916
H -0.3718 3.2019 -0.7079
H -1.8510 2.5290 0.0066

Rotational constants (GHz): 1.575, 0.924, 0.632

CN(C)[C@H]1C(=O)N[C@@H]1[C@H]1CO1, C7H12N2O2:

23
CN(C)[C@H]1C(=O)N[C@@H]1[C@H]1CO1 C7H12N2O2
C -0.6776 -1.9097 0.6465
H -1.2978 2.2712 -0.3080
H 2.2505 -1.0625 2.0010
H 1.8082 1.9419 -1.5590
O -2.3499 0.6650 -1.2138
C 0.4566 0.1677 0.5652
C 1.2931 -1.5733 1.9544
N 0.6214 -1.2554 0.7002
N 1.3047 1.4729 -0.8239
H -0.5375 -2.9879 0.6922
C -1.8903 1.5017 -2.2798
C -1.1754 1.4487 -1.0058
H 0.6907 -1.2741 2.8256
H -0.1890 0.6076 1.3436
H -1.3227 -1.6050 1.4847
H -1.1892 -1.6603 -0.2814
O 2.7932 1.1104 0.9663
H 1.4572 -2.6479 2.0034
C 1.7627 0.9676 0.3657
H -2.5264 2.3482 -2.5005
H 0.1188 -0.1550 -1.5844
C 0.0863 0.6605 -0.8603
H -1.4876 0.9679 -3.1318

Rotational constants (GHz): 1.636, 0.859, 0.597